Bond lengths and angles, calculated (gas phase, atoms numbered as in the SMILES, hydrogens last)

N#Cc1ccc(CO/C=C/C(=O)O)cc1

| bond | length (Å) |
| --- | --- |
| N1#C2 | 1.158 |
| C2-C3 | 1.435 |
| C3:C4 | 1.397 |
| C4:C5 | 1.386 |
| C5:C6 | 1.394 |
| C6-C7 | 1.507 |
| C7-O8 | 1.424 |
| O8-C9 | 1.341 |
| C9=C10 | 1.340 |
| C10-C11 | 1.466 |
| C11=O12 | 1.207 |
| C11-O13 | 1.352 |
| C6:C14 | 1.392 |
| C14:C15 | 1.388 |
| C15:C3 | 1.395 |
| C4-H16 | 1.080 |
| C5-H17 | 1.081 |
| C7-H18 | 1.088 |
| C7-H19 | 1.092 |
| C9-H20 | 1.081 |
| C10-H21 | 1.077 |
| O13-H22 | 0.965 |
| C14-H23 | 1.082 |
| C15-H24 | 1.080 |

| angle | value (degrees) |
| --- | --- |
| N1-C2-C3 | 179.9 |
| C2-C3-C4 | 119.9 |
| C2-C3-C15 | 119.9 |
| C4-C3-C15 | 120.2 |
| C3-C4-C5 | 119.7 |
| C4-C5-C6 | 120.4 |
| C5-C6-C7 | 120.4 |
| C5-C6-C14 | 119.6 |
| C7-C6-C14 | 120.0 |
| C6-C7-O8 | 113.0 |
| C7-O8-C9 | 116.9 |
| O8-C9-C10 | 127.9 |
| C9-C10-C11 | 117.7 |
| C10-C11-O12 | 126.6 |

N#Cc1ccc(CO/C=C\C(=O)O)cc1

| bond | length (Å) |
| --- | --- |
| N1#C2 | 1.158 |
| C2-C3 | 1.435 |
| C3:C4 | 1.396 |
| C4:C5 | 1.387 |
| C5:C6 | 1.393 |
| C6-C7 | 1.507 |
| C7-O8 | 1.420 |
| O8-C9 | 1.341 |
| C9=C10 | 1.339 |
| C10-C11 | 1.467 |
| C11=O12 | 1.207 |
| C11-O13 | 1.353 |
| C6:C14 | 1.394 |
| C14:C15 | 1.388 |
| C15:C3 | 1.396 |
| C4-H16 | 1.080 |
| C5-H17 | 1.082 |
| C7-H18 | 1.094 |
| C7-H19 | 1.088 |
| C9-H20 | 1.087 |
| C10-H21 | 1.078 |
| O13-H22 | 0.965 |
| C14-H23 | 1.082 |
| C15-H24 | 1.080 |

| angle | value (degrees) |
| --- | --- |
| N1-C2-C3 | 179.9 |
| C2-C3-C4 | 119.8 |
| C2-C3-C15 | 119.9 |
| C4-C3-C15 | 120.3 |
| C3-C4-C5 | 119.4 |
| C4-C5-C6 | 120.5 |
| C5-C6-C7 | 120.0 |
| C5-C6-C14 | 119.9 |
| C7-C6-C14 | 120.2 |
| C6-C7-O8 | 111.6 |
| C7-O8-C9 | 114.6 |
| O8-C9-C10 | 123.7 |
| C9-C10-C11 | 124.0 |
| C10-C11-O12 | 127.1 |

N#Cc1ccc(CO/C=C/c2cccs2)cc1

| bond | length (Å) |
| --- | --- |
| N1#C2 | 1.158 |
| C2-C3 | 1.434 |
| C3:C4 | 1.396 |
| C4:C5 | 1.387 |
| C5:C6 | 1.393 |
| C6-C7 | 1.509 |
| C7-O8 | 1.415 |
| O8-C9 | 1.357 |
| C9=C10 | 1.340 |
| C10-C11 | 1.453 |
| C11:C12 | 1.372 |
| C12:C13 | 1.422 |
| C13:C14 | 1.363 |
| C14:S15 | 1.716 |
| C6:C16 | 1.393 |
| C16:C17 | 1.387 |
| C17:C3 | 1.395 |
| S15:C11 | 1.726 |
| C4-H18 | 1.080 |
| C5-H19 | 1.081 |
| C7-H20 | 1.093 |
| C7-H21 | 1.089 |
| C9-H22 | 1.081 |
| C10-H23 | 1.081 |
| C12-H24 | 1.080 |
| C13-H25 | 1.079 |
| C14-H26 | 1.076 |
| C16-H27 | 1.082 |
| C17-H28 | 1.080 |

| angle | value (degrees) |
| --- | --- |
| N1-C2-C3 | 180.0 |
| C2-C3-C4 | 120.0 |
| C2-C3-C17 | 119.9 |
| C4-C3-C17 | 120.2 |
| C3-C4-C5 | 119.8 |
| C4-C5-C6 | 120.4 |
| C5-C6-C7 | 120.7 |
| C5-C6-C16 | 119.5 |
| C7-C6-C16 | 119.8 |
| C6-C7-O8 | 113.5 |
| C7-O8-C9 | 116.7 |
| O8-C9-C10 | 127.5 |
| C9-C10-C11 | 123.8 |
| C10-C11-C12 | 126.1 |